**Enthalpies of homolysis, computed (gas phase, 298.15 K, ±0.02 eV)**

CNC(=O)C(N)OC

| bond | radicals formed | enthalpy of homolysis (eV) |
| --- | --- | --- |
| C-O | CNC(=O)[CH]N + C[O] (methoxy radical) | 3.197 |
| C-N | CNC(=O)[CH]OC + [NH2] (amino radical) | 3.517 |
| C-O | CNC(=O)C(N)[O] + [CH3] (methyl radical) | 3.549 |
| C-C | CN[C]=O + CO[CH]N | 3.632 |
| C-H | CNC(=O)[C](N)OC + [H] (hydrogen atom) | 3.685 |
| C-H | [CH2]NC(=O)C(N)OC + [H] (hydrogen atom) | 4.044 |
| C-H | [CH2]OC(N)C(=O)NC + [H] (hydrogen atom) | 4.225 |
| C-N | [CH3] (methyl radical) + COC(N)C([NH])=O | 4.235 |
| C-N | C[NH] + COC(N)[C]=O | 4.297 |
| N-H | CNC(=O)C([NH])OC + [H] (hydrogen atom) | 4.342 |
| N-H | C[N]C(=O)C(N)OC + [H] (hydrogen atom) | 4.754 |

Cc1cc(C#N)on1

| bond | radicals formed | enthalpy of homolysis (eV) |
| --- | --- | --- |
| C-H | [CH2]c1cc(C#N)on1 + [H] (hydrogen atom) | 4.075 |
| C-C | [CH3] (methyl radical) + N#Cc1c[c]no1 | 4.841 |
| C-H | Cc1[c]c(C#N)on1 + [H] (hydrogen atom) | 5.294 |
| C-C | Cc1c[c]on1 + [C]#N | 5.816 |